**Deprotonation enthalpies, calculated (isolated molecules, 298.15 K, ±2 kJ/mol)**

NCc1ccnc(C(F)(F)F)n1

{"ion_formed": "[NH-]Cc1ccnc(C(F)(F)F)n1", "atom": "N", "deprotonation_enthalpy_kj_per_mol": 1574}

NCc1ccnc(CCl)n1

{"ion_formed": "[NH-]Cc1ccnc(CCl)n1", "atom": "N", "deprotonation_enthalpy_kj_per_mol": 1589}

NCc1ccnc(Cc2ccccc2)n1

{"ion_formed": "[NH-]Cc1ccnc(Cc2ccccc2)n1", "atom": "N", "deprotonation_enthalpy_kj_per_mol": 1599}